Distorted molecules: calculated positions (Å), relaxed positions (Å), forces (eV/Å, ±0.009) and work on the way back, half of force times distance (eV); atoms in the order of the SMILES, hydrogens last

## O=CC[C@@H](O)C(F)F

atom  x (Å)   y (Å)   z (Å)   x0 (Å)  y0 (Å)  z0 (Å)  Fx (eV/Å)  Fy (eV/Å)  Fz (eV/Å)  work (eV)
O1    -2.393  -0.103  0.514   -2.467  -0.122  0.558   -4.413     2.483      -2.635     0.082
C2    -1.553  -0.687  1.036   -1.561  -0.710  1.104   2.401      -3.626     5.701      0.226
C3    -0.154  -0.573  0.753   -0.121  -0.583  0.705   2.901      -1.906     -2.919     0.127
C4    0.053   0.265   -0.505  0.050   0.266   -0.542  0.023      -1.317     -1.381     0.025
O5    -0.372  1.577   -0.332  -0.394  1.589   -0.350  -0.278     0.639      0.105      0.006
C6    1.537   0.304   -0.952  1.502   0.368   -0.950  -0.926     2.905      -0.624     0.109
F7    2.314   0.790   0.118   2.272   0.763   0.092   -0.599     -1.165     -1.394     0.046
F8    1.936   -0.902  -1.378  1.944   -0.862  -1.329  0.376      0.010      0.583      0.016
H9    -1.722  -1.371  2.002   -1.771  -1.380  1.954   -0.275     0.859      -1.627     0.042
H10   0.447   -0.131  1.512   0.425   -0.143  1.544   0.133      0.146      1.093      0.015
H11   0.285   -1.652  0.540   0.287   -1.586  0.559   -0.839     1.959      0.604      0.070
H12   -0.515  -0.231  -1.370  -0.477  -0.204  -1.377  0.774      0.580      0.987      0.019
H13   -1.332  1.568   -0.173  -1.342  1.534   -0.199  0.605      -0.172     -0.153     0.002
H14   1.630   1.073   -1.827  1.652   1.067   -1.769  0.117      -1.397     1.659      0.054

Sum of the work: 0.838 eV. Energy above the relaxed shape: 0.857 eV

## C/N=C(\Cc1cccs1)C(C)=O

atom  x (Å)   y (Å)   z (Å)   x0 (Å)  y0 (Å)  z0 (Å)  Fx (eV/Å)  Fy (eV/Å)  Fz (eV/Å)  work (eV)
C1    2.316   0.035   1.512   2.296   0.047   1.487   -0.545     0.220      -1.663     0.028
N2    0.920   -0.276  1.764   0.920   -0.313  1.752   1.678      -1.488     1.014      0.021
C3    -0.016  0.250   1.143   -0.042  0.265   1.150   -1.958     0.945      -0.519     0.031
C4    0.038   1.368   0.128   0.020   1.360   0.108   -1.816     -0.394     -0.908     0.027
C5    0.075   0.793   -1.279  0.067   0.775   -1.274  0.796      0.239      1.130      -0.003
C6    -0.981  0.429   -2.022  -0.989  0.425   -2.069  0.904      -0.822     -2.632     0.060
C7    -0.567  -0.145  -3.324  -0.583  -0.155  -3.303  -0.753     0.623      2.056      0.024
C8    0.771   -0.222  -3.417  0.774   -0.241  -3.421  0.792      -0.224     -0.545     0.004
S9    1.587   0.384   -2.042  1.561   0.381   -2.033  -0.378     0.227      0.258      0.006
C10   -1.444  -0.250  1.487   -1.431  -0.236  1.480   1.507      0.067      0.268      0.009
C11   -1.586  -1.367  2.455   -1.556  -1.377  2.446   2.482      -1.153     -1.488     0.050
O12   -2.388  0.288   0.988   -2.395  0.289   0.959   -1.108     0.643      -0.693     0.014
H13   2.433   0.980   0.959   2.438   0.988   0.954   0.173      -0.207     0.120      -0.001
H14   2.835   0.110   2.431   2.829   0.088   2.434   0.499      -0.092     0.891      0.001
H15   2.768   -0.768  0.883   2.745   -0.751  0.895   -0.399     0.478      0.590      0.012
H16   -0.901  1.977   0.197   -0.885  1.957   0.195   0.810      -0.614     0.082      0.013
H17   0.854   2.011   0.293   0.875   2.009   0.284   1.037      0.714      0.248      0.009
H18   -1.988  0.576   -1.773  -2.014  0.573   -1.766  -1.101     0.193      0.516      0.016
H19   -1.253  -0.502  -4.055  -1.267  -0.487  -4.069  -0.295     -0.102     -0.416     0.004
H20   1.349   -0.600  -4.244  1.351   -0.624  -4.245  -0.002     -0.011     0.000      0.000
H21   -2.581  -1.579  2.598   -2.608  -1.589  2.602   -2.223     -0.486     0.257      0.033
H22   -1.035  -2.269  2.046   -1.045  -2.253  2.048   -0.657     0.933      0.449      0.011
H23   -1.107  -1.144  3.369   -1.065  -1.131  3.385   0.559      0.311      0.985      0.022

Sum of the work: 0.392 eV. Energy above the relaxed shape: 0.390 eV